Boat cut from cubic boron nitride, B10H32N10, heated, 1.5 ps at each temperature, computed:

| temperature (K) | bonds left from before heating | pieces | outcome |
| --- | --- | --- | --- |
| 300 | 100% | 1 | holds its shape |
| 700 | 100% | 1 | holds its shape |
| 1100 | 100% | 1 | holds its shape |
| 1600 | 100% | 1 | holds its shape |
| 2200 | 86% | 4 | breaks up |

Pieces at the end of 2200 K: B4H12N4, B4H11N3, BH5N2 and BH4N

Relaxed (Å):
B -3.89 -0.08 -0.08
N -2.87 -0.86 -0.99
N -3.01 0.75 0.93
B -1.75 -1.70 -0.21
B -1.84 -0.01 1.70
N -0.90 -0.71 0.68
B 0.23 -1.63 1.36
B -0.05 0.25 -0.15
N 0.95 -0.66 -0.94
N 0.85 -0.70 2.56
N 0.87 1.11 0.84
B 1.57 -1.59 0.21
B 1.79 0.29 1.83
N 2.68 -0.65 0.96
B 3.78 -0.03 0.10
N 4.54 -1.19 -0.64
N 4.81 0.74 1.02
B 5.49 -2.13 0.22
B 5.75 -0.12 1.97
N 6.45 -1.20 1.06
H -4.55 0.68 -0.76
H -4.55 -0.87 0.53
H -3.40 -1.53 -1.53
H -2.44 -0.24 -1.67
H -3.63 1.12 1.64
H -2.63 1.57 0.46
H -1.07 -2.26 -1.05
H -2.33 -2.50 0.48
H -1.26 0.88 2.34
H -2.33 -0.80 2.47
H -0.23 -2.63 1.85
H -0.65 1.03 -0.88
H 0.39 -1.28 -1.51
H 1.60 -0.17 -1.55
H 0.11 -0.26 3.10
H 1.36 -1.29 3.21
H 0.22 1.65 1.41
H 1.42 1.78 0.32
H 2.13 -2.56 -0.28
H 2.42 1.04 2.54
H 3.14 -1.29 1.60
H 3.33 0.76 -0.71
H 3.80 -1.81 -0.98
H 5.01 -0.85 -1.47
H 4.25 1.33 1.64
H 5.36 1.39 0.47
H 6.13 -2.83 -0.53
H 4.81 -2.75 0.99
H 6.57 0.61 2.47
H 5.06 -0.69 2.77
H 6.96 -1.81 1.68
H 7.17 -0.78 0.47

Cactus cut from gold, Au44:

Root-mean-square spreads of the atoms along three axes (Å): as cut 4.7 × 3.3 × 1.0, relaxed 3.2 × 3.0 × 1.6

Energy released: 15.9 eV, error not measured

As cut (Å):
Au -6.05 -0.01 6.09
Au -6.08 0.01 10.09
Au -6.10 1.99 8.10
Au -6.09 2.05 12.14
Au -4.04 0.02 8.06
Au -4.07 -0.00 12.16
Au -4.03 2.01 6.07
Au -4.05 2.01 10.13
Au -2.01 0.01 -2.02
Au -2.02 -0.03 2.01
Au -2.07 -0.03 6.08
Au -2.03 -0.03 10.14
Au -2.01 -0.00 14.16
Au -2.01 2.01 0.01
Au -2.01 2.03 4.07
Au -2.05 2.04 8.08
Au -2.05 2.05 12.15
Au 0.05 -0.03 0.01
Au 0.02 0.02 4.04
Au -0.02 -0.03 8.08
Au -0.02 0.03 12.13
Au 0.01 0.06 16.20
Au -0.02 2.03 -1.99
Au -0.01 2.05 2.02
Au -0.01 2.02 6.06
Au 0.01 2.05 10.11
Au 0.03 2.03 14.15
Au 2.02 -0.03 -2.04
Au 2.02 -0.02 2.01
Au 2.02 0.00 6.06
Au 2.00 0.03 10.14
Au 2.00 0.01 14.12
Au 2.02 2.02 -0.01
Au 2.02 2.03 4.02
Au 2.03 2.03 8.11
Au 2.05 2.04 12.15
Au 4.04 0.02 4.09
Au 4.05 0.02 8.11
Au 4.01 2.01 6.04
Au 4.02 2.04 10.13
Au 6.10 0.01 6.05
Au 6.02 -0.01 10.10
Au 6.06 2.02 4.07
Au 6.09 2.01 8.07

Relaxed (Å):
Au -4.86 -0.70 5.51
Au -4.53 -0.60 8.30
Au -6.26 1.07 7.02
Au -6.45 0.70 9.75
Au -2.47 -1.25 6.71
Au -4.05 0.39 10.90
Au -3.66 1.60 6.17
Au -4.45 2.23 8.78
Au -2.75 -0.11 1.52
Au -2.74 -1.25 4.00
Au -0.87 1.12 6.04
Au -2.12 -0.88 9.44
Au -1.61 0.23 11.98
Au -2.40 1.47 3.69
Au -2.32 3.74 5.14
Au -2.26 3.35 7.78
Au -2.17 2.31 10.24
Au -0.50 -1.29 2.46
Au -0.25 -1.52 5.13
Au -0.02 -1.20 7.80
Au 0.44 -0.64 10.40
Au 0.97 0.10 12.94
Au -0.50 1.43 1.71
Au -0.08 3.08 3.83
Au 0.08 3.78 6.49
Au -0.04 3.85 9.26
Au 0.29 2.12 11.32
Au 1.54 -0.22 0.97
Au 1.92 -0.94 3.59
Au 1.81 0.08 6.12
Au 0.70 1.42 8.30
Au 2.77 0.85 10.96
Au 1.98 1.72 2.78
Au 2.27 2.86 5.19
Au 2.44 3.60 7.82
Au 2.37 3.61 10.53
Au 3.91 0.73 4.41
Au 2.51 -0.82 8.68
Au 4.57 2.57 6.54
Au 4.39 2.39 9.29
Au 4.44 -0.29 6.92
Au 4.92 -0.25 9.69
Au 6.40 0.93 5.38
Au 6.48 1.21 8.05

Snake cut from cubic boron nitride, B13H44N13, heated, 1.5 ps at each temperature:

temperature (K)  bonds left from before heating  pieces  outcome
300              100%                            1       holds its shape
700              100%                            1       bends but holds
1100             100%                            1       bends but holds
1600             93%                             4       breaks up
2200             82%                             8       breaks up

Pieces at the end of 1600 K: B6H21N7, B4H13N3, B2H6N2 and BH4N